Reaction enthalpies from bond strengths (calculated, isolated molecules, 298.15 K, bond dissociation enthalpies in kcal/mol, machine-learned potential, ±0.6 kcal/mol)

CC(C)C(=O)C(=O)Cc1ccccc1 + Cl -> CC(C)(Cl)C(=O)C(=O)Cc1ccccc1 + [H][H]
Broken: C-H in CC(C)C(=O)C(=O)Cc1ccccc1 87.6, Cl-H in Cl 103.0
Formed: C-Cl in CC(C)(Cl)C(=O)C(=O)Cc1ccccc1 70.9, H-H in [H][H] 104.1
ΔH = 190.6 - 175.0 = 15.6 kcal/mol